## Effects of one substituent (calculated, gas phase, 298.15 K, ±2 kJ/mol)

### Bond dissociation enthalpy

substituent: molecule | product | bond dissociation enthalpy (kJ/mol)
4-pyridyl: C=CCPc1ccncc1 | C=CC[P]c1ccncc1 + [H] | 329
formyl: C=CCPC=O | C=CC[P]C=O + [H] | 336
H: C=CCP | C=CC[PH] + [H] | 341
isopropyl: C=CCPC(C)C | C=CC[P]C(C)C + [H] | 342
hydroxymethyl: C=CCPCO | C=CC[P]CO + [H] | 342

substituent: molecule | product | bond dissociation enthalpy (kJ/mol)
methoxy: COc1ccc(-c2ccccc2)cc1 ((4-methoxyphenyl)benzene) | COc1c[c]c(-c2ccccc2)cc1 + [H] | 470
methylthio: CSc1ccc(-c2ccccc2)cc1 | CSc1c[c]c(-c2ccccc2)cc1 + [H] | 470
H: c1ccc(-c2ccccc2)cc1 (biphenyl) | [c]1ccccc1-c1ccccc1 + [H] | 471
bromo: Brc1ccc(-c2ccccc2)cc1 | Brc1c[c]c(-c2ccccc2)cc1 + [H] | 471
formyl: O=Cc1ccc(-c2ccccc2)cc1 | O=Cc1c[c]c(-c2ccccc2)cc1 + [H] | 472

### Deprotonation enthalpy

substituent: molecule | product | deprotonation enthalpy (kJ/mol)
carboxy: O=C(O)CNC(=O)CN[N+](=O)[O-] | O=C(O)C[N-]C(=O)CN[N+](=O)[O-] | 1359
bromo: O=C(CN[N+](=O)[O-])NCBr | O=C(CN[N+](=O)[O-])[N-]CBr | 1367
methylsulfonyl: CS(=O)(=O)CNC(=O)CN[N+](=O)[O-] | CS(=O)(=O)C[N-]C(=O)CN[N+](=O)[O-] | 1368
amino: NCNC(=O)CN[N+](=O)[O-] | NC[N-]C(=O)CN[N+](=O)[O-] | 1414
methoxycarbonyl: COC(=O)CNC(=O)CN[N+](=O)[O-] | COC(=O)C[N-]C(=O)CN[N+](=O)[O-] | 1417